# Conformers (computed, gas phase, atoms numbered as in the SMILES, hydrogens last, from a machine-learned potential, ±0.4 kJ/mol)

## COC(=O)[C@H]1CS[C@@](CO)(Cc2coc(Cl)n2)[C@H]1CNB(O)O

| conformer | shape | ΔE (kJ/mol) |
| --- | --- | --- |
| 1 | C1-O2-C3-O4 -4°; O2-C3-C5-C6 157°; S7-C8-C9-O10 -157°; C8-C9-O10-H32 -61°; S7-C8-C11-C12 166°; hydrogen bond O10-H···N17 1.90 Å | 0.00 |
| 2 | C1-O2-C3-O4 4°; O2-C3-C5-C6 -6°; S7-C8-C9-O10 177°; C8-C9-O10-H32 174°; S7-C8-C11-C12 -70° | 20.82 |
| 3 | C1-O2-C3-O4 1°; O2-C3-C5-C6 -6°; S7-C8-C9-O10 -50°; C8-C9-O10-H32 62°; S7-C8-C11-C12 -56° | 26.85 |
| 4 | C1-O2-C3-O4 3°; O2-C3-C5-C6 -42°; S7-C8-C9-O10 -175°; C8-C9-O10-H32 -59°; S7-C8-C11-C12 55°; hydrogen bond O23-H···N17 2.02 Å | 28.16 |
| 5 | C1-O2-C3-O4 -4°; O2-C3-C5-C6 -142°; S7-C8-C9-O10 -55°; C8-C9-O10-H32 58°; S7-C8-C11-C12 -37° | 28.36 |

## COC(=O)[C@H]1CS[C@@](CO)(Cc2coc(Cl)n2)[C@@H]1CNB(O)O

| conformer | shape | ΔE (kJ/mol) |
| --- | --- | --- |
| 1 | C1-O2-C3-O4 -2°; O2-C3-C5-C6 125°; S7-C8-C9-O10 53°; C8-C9-O10-H32 -65°; S7-C8-C11-C12 172° | 0.00 |
| 2 | C1-O2-C3-O4 -2°; O2-C3-C5-C6 137°; S7-C8-C9-O10 54°; C8-C9-O10-H32 -65°; S7-C8-C11-C12 68° | 2.09 |
| 3 | C1-O2-C3-O4 -2°; O2-C3-C5-C6 112°; S7-C8-C9-O10 -61°; C8-C9-O10-H32 60°; S7-C8-C11-C12 -73° | 3.66 |
| 4 | C1-O2-C3-O4 4°; O2-C3-C5-C6 -62°; S7-C8-C9-O10 60°; C8-C9-O10-H32 -158°; S7-C8-C11-C12 66° | 4.95 |
| 5 | C1-O2-C3-O4 3°; O2-C3-C5-C6 -79°; S7-C8-C9-O10 -59°; C8-C9-O10-H32 58°; S7-C8-C11-C12 -73°; hydrogen bond N20-H···O10 2.15 Å | 8.32 |

## COC(=O)[C@H]1CS[C@H](F)[C@H]1Br

| conformer | shape | ΔE (kJ/mol) |
| --- | --- | --- |
| 1 | C1-O2-C3-O4 -2°; O2-C3-C5-C6 -173° | 0.00 |
| 2 | C1-O2-C3-O4 1°; O2-C3-C5-C6 14° | 3.33 |
| 3 | C1-O2-C3-O4 0°; O2-C3-C5-C6 88° | 17.74 |
| 4 | C1-O2-C3-O4 1°; O2-C3-C5-C6 -88° | 20.74 |

## COC(=O)[C@H]1CS[C@H](F)[C@@H]1Br

| conformer | shape | ΔE (kJ/mol) |
| --- | --- | --- |
| 1 | C1-O2-C3-O4 -1°; O2-C3-C5-C6 117° | 0.00 |
| 2 | C1-O2-C3-O4 2°; O2-C3-C5-C6 -75° | 3.61 |
| 3 | C1-O2-C3-O4 1°; O2-C3-C5-C6 59° | 12.13 |
| 4 | C1-O2-C3-O4 -1°; O2-C3-C5-C6 -132° | 16.44 |

## COC(=O)[C@H]1CS[C@@H](F)[C@H]1Br

| conformer | shape | ΔE (kJ/mol) |
| --- | --- | --- |
| 1 | C1-O2-C3-O4 -3°; O2-C3-C5-C6 -172° | 0.00 |
| 2 | C1-O2-C3-O4 -5°; O2-C3-C5-C6 174° | 2.43 |
| 3 | C1-O2-C3-O4 2°; O2-C3-C5-C6 7° | 2.79 |

## COC(=O)[C@H]1CS[C@@H](F)[C@@H]1Br

| conformer | shape | ΔE (kJ/mol) |
| --- | --- | --- |
| 1 | C1-O2-C3-O4 -3°; O2-C3-C5-C6 -168° | 0.00 |
| 2 | C1-O2-C3-O4 3°; O2-C3-C5-C6 12° | 3.25 |
| 3 | C1-O2-C3-O4 -1°; O2-C3-C5-C6 103° | 6.69 |
| 4 | C1-O2-C3-O4 2°; O2-C3-C5-C6 -78° | 9.77 |